Enthalpies of isomers (calculated, gas phase, 298.15 K, from a machine-learned potential, ±1 kJ/mol):

C14H22BrClN4O3:

| isomer | relative enthalpy (kJ/mol) |
| --- | --- |
| C=Cc1nc([C@H](C)NO)nnc1[C@@H](OCBr)[C@](C)(CCl)COC | 0 |
| C=Cc1nc([C@H](C)NO)nnc1[C@H](OCBr)[C@@](C)(CCl)COC | 2 |
| C=Cc1nc([C@H](C)NO)nnc1[C@@H](OCBr)[C@@](C)(CCl)COC | 4 |
| C=Cc1nc([C@H](C)NO)nnc1[C@H](OCBr)[C@](C)(CCl)COC | 5 |

C11H19NO:

| isomer | relative enthalpy (kJ/mol) |
| --- | --- |
| C=C[C@]1(N)CC[C@H]2CCO[C@H]2CC1 | 0 |
| C=C[C@]1(N)CC[C@@H]2CCO[C@@H]2CC1 | 5 |
| C=C[C@]1(N)CC[C@@H]2CCO[C@H]2CC1 | 10 |
| C=C[C@]1(N)CC[C@H]2CCO[C@@H]2CC1 | 10 |

C6H14N2O2S2:

| isomer | relative enthalpy (kJ/mol) |
| --- | --- |
| CN[C@H]1CC[C@@H](S(N)(=O)=O)CS1 | 0 |
| CN[C@H]1CC[C@H](S(N)(=O)=O)CS1 | 1 |

C12H9NO4:

| isomer | relative enthalpy (kJ/mol) |
| --- | --- |
| C#C[C@H](O)/C=C/C(=O)c1ccc([N+](=O)[O-])cc1 | 0 |
| C#C[C@H](O)/C=C\C(=O)c1ccc([N+](=O)[O-])cc1 | 3 |